Bond dissociation enthalpy by substituent (computed, isolated molecules, 298.15 K, ±3 kJ/mol):

| substituent | molecule | product | bond dissociation enthalpy (kJ/mol) |
| --- | --- | --- | --- |
| acetamido | CC(=O)NC(F)NC(=O)c1ccccc1 | CC(=O)NC(F)NC(=O)c1cc[c]cc1 + [H] | 472 |
| aminomethyl | NCC(F)NC(=O)c1ccccc1 | NCC(F)NC(=O)c1cc[c]cc1 + [H] | 472 |
| benzyl | O=C(NC(F)Cc1ccccc1)c1ccccc1 | O=C(NC(F)Cc1ccccc1)c1cc[c]cc1 + [H] | 472 |
| tert-butyl | CC(C)(C)C(F)NC(=O)c1ccccc1 | CC(C)(C)C(F)NC(=O)c1cc[c]cc1 + [H] | 472 |
| isopropyl | CC(C)C(F)NC(=O)c1ccccc1 | CC(C)C(F)NC(=O)c1cc[c]cc1 + [H] | 472 |
| cyclopropyl | O=C(NC(F)C1CC1)c1ccccc1 | O=C(NC(F)C1CC1)c1cc[c]cc1 + [H] | 472 |
| dimethylamino | CN(C)C(F)NC(=O)c1ccccc1 | CN(C)C(F)NC(=O)c1cc[c]cc1 + [H] | 472 |
| phenyl | O=C(NC(F)c1ccccc1)c1ccccc1 | O=C(NC(F)c1ccccc1)c1cc[c]cc1 + [H] | 473 |
| carbamoyl | NC(=O)C(F)NC(=O)c1ccccc1 | NC(=O)C(F)NC(=O)c1cc[c]cc1 + [H] | 473 |
| methoxy | COC(F)NC(=O)c1ccccc1 | COC(F)NC(=O)c1cc[c]cc1 + [H] | 473 |
| acetyl | CC(=O)C(F)NC(=O)c1ccccc1 | CC(=O)C(F)NC(=O)c1cc[c]cc1 + [H] | 473 |
| vinyl | C=CC(F)NC(=O)c1ccccc1 | C=CC(F)NC(=O)c1cc[c]cc1 + [H] | 473 |
| ethyl | CCC(F)NC(=O)c1ccccc1 | CCC(F)NC(=O)c1cc[c]cc1 + [H] | 473 |
| acetoxy | CC(=O)OC(F)NC(=O)c1ccccc1 | CC(=O)OC(F)NC(=O)c1cc[c]cc1 + [H] | 473 |
| methyl | CC(F)NC(=O)c1ccccc1 | CC(F)NC(=O)c1cc[c]cc1 + [H] | 473 |
| methylthio | CSC(F)NC(=O)c1ccccc1 | CSC(F)NC(=O)c1cc[c]cc1 + [H] | 473 |
| amino | NC(F)NC(=O)c1ccccc1 | NC(F)NC(=O)c1cc[c]cc1 + [H] | 473 |
| ethynyl | C#CC(F)NC(=O)c1ccccc1 | C#CC(F)NC(=O)c1cc[c]cc1 + [H] | 473 |
| methoxycarbonyl | COC(=O)C(F)NC(=O)c1ccccc1 | COC(=O)C(F)NC(=O)c1cc[c]cc1 + [H] | 473 |
| H | O=C(NCF)c1ccccc1 | O=C(NCF)c1cc[c]cc1 + [H] | 473 |
| carboxy | O=C(NC(F)C(=O)O)c1ccccc1 | O=C(NC(F)C(=O)O)c1cc[c]cc1 + [H] | 473 |
| formyl | O=CC(F)NC(=O)c1ccccc1 | O=CC(F)NC(=O)c1cc[c]cc1 + [H] | 473 |
| mercapto | O=C(NC(F)S)c1ccccc1 | O=C(NC(F)S)c1cc[c]cc1 + [H] | 473 |
| hydroxymethyl | O=C(NC(F)CO)c1ccccc1 | O=C(NC(F)CO)c1cc[c]cc1 + [H] | 473 |
| methylsulfonyl | CS(=O)(=O)C(F)NC(=O)c1ccccc1 | CS(=O)(=O)C(F)NC(=O)c1cc[c]cc1 + [H] | 473 |
| chloro | O=C(NC(F)Cl)c1ccccc1 | O=C(NC(F)Cl)c1cc[c]cc1 + [H] | 473 |
| fluoro | O=C(NC(F)F)c1ccccc1 | O=C(NC(F)F)c1cc[c]cc1 + [H] | 473 |
| bromo | O=C(NC(F)Br)c1ccccc1 | O=C(NC(F)Br)c1cc[c]cc1 + [H] | 473 |
| hydroxy | O=C(NC(O)F)c1ccccc1 | O=C(NC(O)F)c1cc[c]cc1 + [H] | 473 |
| trifluoromethyl | O=C(NC(F)C(F)(F)F)c1ccccc1 | O=C(NC(F)C(F)(F)F)c1cc[c]cc1 + [H] | 473 |
| cyano | N#CC(F)NC(=O)c1ccccc1 | N#CC(F)NC(=O)c1cc[c]cc1 + [H] | 473 |
| nitro | O=C(NC(F)[N+](=O)[O-])c1ccccc1 | O=C(NC(F)[N+](=O)[O-])c1cc[c]cc1 + [H] | 473 |